Conformers (calculated, isolated molecules, atoms numbered as in the SMILES, hydrogens last, ±0.004 eV)

CN(/C=C/C(C)(C)C)C[C@H]1CO1:

conformer	shape	relative energy (eV)
1	C1-N2-C3-C4 7°; C3-C4-C5-C6 -116°; C1-N2-C9-C10 65°; N2-C9-C10-C11 -151°	0.000
2	C1-N2-C3-C4 -8°; C3-C4-C5-C6 -5°; C1-N2-C9-C10 -67°; N2-C9-C10-C11 99°	0.026
3	C1-N2-C3-C4 -151°; C3-C4-C5-C6 -4°; C1-N2-C9-C10 67°; N2-C9-C10-C11 -152°	0.036
4	C1-N2-C3-C4 7°; C3-C4-C5-C6 -117°; C1-N2-C9-C10 71°; N2-C9-C10-C11 95°	0.039
5	C1-N2-C3-C4 160°; C3-C4-C5-C6 4°; C1-N2-C9-C10 -79°; N2-C9-C10-C11 -14°	0.050

CN(C)/C=C(/Cl)C1CC1:

conformer	shape	relative energy (eV)
1	C1-N2-C4-C5 -54°; C4-C5-C7-C8 -38°	0.000
2	C1-N2-C4-C5 2°; C4-C5-C7-C8 -136°	0.050
3	C1-N2-C4-C5 180°; C4-C5-C7-C8 -42°	0.062